**Heats of reaction (computed, isolated molecules, 298.15 K, ±0.03 eV)**

reaction	ΔH (eV)	Gibbs energy of reaction (eV)
C#CC1CCC(S)CC1 + [H][H] = C=CC1CCC(S)CC1	-1.743	-1.362
C#CC1CCC(S)CC1 + C = C#C + CC1CCC(S)CC1	0.282	0.288
C#CC1CC(SC)CO1 + C = C#C + CSC1COC(C)C1	0.104	0.094
C#CC1CC(SC)CO1 + ClCl = C#CC1OCC(SC)C1Cl + Cl	-1.216	-1.212
C1CC2NCOC2CN1 + ClCl = ClC1NC2CCNCC2O1 + Cl	-1.541	-1.531
C1CC2NCOC2CN1 + ClCl = ClC12CNCCC1NCO2 + Cl	-1.562	-1.527